Calculated enthalpies of homolysis of N=Cc1ccc(Cl)cc1 (isolated molecules, 298.15 K, ±0.5 kcal/mol)

| bond | radicals formed | enthalpy of homolysis (kcal/mol) |
| --- | --- | --- |
| N-H | [N]=Cc1ccc(Cl)cc1 + hydrogen atom, [H] | 91.8 |
| C-Cl | N=Cc1cc[c]cc1 + chlorine atom, [Cl] | 97.0 |
| C-H | N=[C]c1ccc(Cl)cc1 + hydrogen atom, [H] | 97.1 |
| C-C | [CH]=N + Clc1cc[c]cc1 | 105.4 |
| C-H | N=Cc1[c]cc(Cl)cc1 + hydrogen atom, [H] | 113.2 |
| C-H | N=Cc1c[c]c(Cl)cc1 + hydrogen atom, [H] | 114.7 |